Distorted molecules: computed positions (pm) and forces (nN, ±0.014); atoms in the order of the SMILES, hydrogens last

**[N-]=[N+]=CC(=O)CB(O)O**

Energy above the relaxed shape: 33 zJ

atom x y z Fx Fy Fz
N1 -288.6 246.4 135.6 1.095 -2.459 -1.143
N2 -235.4 147.3 114.8 -1.160 2.890 1.735
C3 -162.6 39.7 104.3 1.443 -1.374 -0.851
C4 -27.2 56.3 47.9 -2.058 2.131 -0.191
O5 11.5 168.4 15.7 -0.011 0.026 0.385
C6 57.0 -61.8 26.1 -0.196 -2.882 0.112
B7 134.5 -63.2 -114.4 -0.260 1.770 -0.735
O8 170.1 -179.8 -176.6 -0.308 -0.551 1.013
O9 163.2 57.0 -175.4 1.179 -4.654 -1.371
H10 -207.4 -55.5 129.2 -0.082 0.454 -0.048
H11 -0.4 -155.8 44.6 0.598 0.995 -0.293
H12 132.9 -59.8 103.6 0.529 0.045 0.358
H13 145.0 -259.8 -126.4 0.381 1.417 -0.796
H14 131.2 129.5 -126.5 -1.150 2.196 1.828

**COC(=O)C[C@@H](C#N)NC(C)=O**

Energy above the relaxed shape: 1569 zJ

atom x y z Fx Fy Fz
C1 -25.8 -400.0 63.1 13.964 1.797 -4.649
O2 49.8 -277.0 -36.7 -6.343 -2.063 3.628
C3 -20.6 -155.6 -3.7 15.979 -6.868 -18.219
O4 -74.7 -135.7 89.6 -9.539 4.057 13.162
C5 55.9 -61.6 -131.6 0.613 -2.951 8.409
C6 -16.6 58.6 -109.2 -2.189 12.342 -3.022
C7 -162.5 54.1 -146.6 19.454 0.385 6.177
N8 -262.1 51.2 -187.8 -17.426 -0.587 -6.609
N9 -16.5 138.5 28.8 10.421 3.054 -17.435
C10 73.0 259.3 27.8 -13.667 -9.656 11.612
C11 36.5 306.0 163.7 15.434 13.724 -10.781
O12 93.1 303.5 -72.7 6.569 7.144 -11.148
H13 22.4 -366.9 147.2 -0.131 1.142 4.211
H14 39.6 -482.7 30.8 -1.761 0.122 -0.458
H15 -121.6 -403.3 51.7 -8.687 -0.020 -1.091
H16 39.1 -109.6 -229.8 1.101 0.401 1.280
H17 161.8 -41.5 -77.0 -3.307 -1.697 -3.368
H18 40.6 146.2 -197.0 -3.437 -3.530 4.346
H19 -61.7 90.9 87.3 -6.154 -6.877 11.004
H20 -32.4 377.1 166.3 -4.514 4.736 -0.084
H21 35.6 240.2 224.7 -0.710 -13.060 12.010
H22 160.0 364.8 177.4 -5.671 -1.595 1.021

**CN(C)/C=C/C=C/C=C\Br**

Energy above the relaxed shape: 312 zJ

atom x y z Fx Fy Fz
C1 114.6 -299.1 -158.3 0.394 -0.564 -6.353
N2 128.8 -202.9 -60.8 0.072 -0.912 1.167
C3 254.9 -140.8 -71.1 0.275 5.426 3.628
C4 15.1 -133.8 -31.9 4.471 7.392 2.126
C5 22.6 0.6 14.4 -5.450 -3.436 -1.996
C6 -112.2 67.5 39.6 5.553 -0.108 2.269
C7 -111.2 192.3 96.8 -14.027 -8.971 -3.288
C8 -238.6 253.0 133.5 -2.619 -7.819 -2.767
C9 -259.0 369.7 181.3 -3.625 6.650 2.529
Br10 -122.6 500.1 200.6 0.002 -0.084 0.203
H11 196.5 -368.3 -163.7 0.302 -1.136 1.003
H12 19.0 -345.4 -154.8 -0.995 -1.165 0.210
H13 123.3 -252.9 -264.6 -0.675 -0.505 1.868
H14 335.4 -208.3 -82.4 0.800 -1.504 -0.506
H15 258.8 -61.2 -149.5 -0.128 -0.897 0.357
H16 273.7 -86.4 28.0 -0.061 -0.956 -2.086
H17 -74.0 -183.9 -53.1 -2.112 -0.852 -0.022
H18 115.1 57.1 21.7 -0.431 -0.352 0.084
H19 -198.2 -0.7 40.7 0.209 1.197 -0.500
H20 -39.2 247.9 114.2 11.697 7.320 1.925
H21 -337.8 187.7 116.7 3.767 2.229 0.733
H22 -361.6 410.7 207.6 2.580 -0.955 -0.578

**CP(C)[C@@H]1OCOO1**

Energy above the relaxed shape: 465 zJ

atom x y z Fx Fy Fz
C1 213.2 -77.4 -12.7 1.571 0.626 7.334
P2 131.3 82.5 -32.5 -1.270 -1.266 -4.697
C3 25.8 23.5 -187.7 1.315 6.120 2.469
C4 -2.5 64.5 83.6 0.612 -3.735 6.366
O5 -80.4 -62.4 94.5 -2.028 0.679 -4.377
C6 -214.7 -23.5 74.7 -1.033 0.298 14.289
O7 -214.8 105.6 164.1 2.702 -1.275 -4.982
O8 -87.3 163.9 83.1 -6.477 4.325 -1.849
H9 268.6 -77.6 94.1 -1.524 0.207 -3.595
H10 289.2 -84.7 -83.9 1.742 -0.446 -1.957
H11 150.8 -163.4 -5.6 -1.039 -0.800 -0.713
H12 -40.6 -54.0 -169.0 -0.566 -3.386 0.617
H13 -45.2 108.9 -199.3 1.359 -0.402 -1.070
H14 101.4 15.5 -264.1 -0.662 -0.418 -0.979
H15 35.8 72.9 184.5 1.952 -1.628 0.801
H16 -276.1 -7.0 -9.9 0.793 0.084 -2.410
H17 -281.3 -78.5 170.5 2.557 1.020 -5.248

**N#Cc1ccc(CC[C@@H](Cl)Br)cc1**

Energy above the relaxed shape: 719 zJ

atom x y z Fx Fy Fz
N1 -245.1 -124.5 438.1 1.451 1.249 -3.034
C2 -178.2 -95.0 345.1 -6.998 -4.164 10.890
C3 -87.4 -74.3 253.5 -1.748 17.192 -4.575
C4 -26.7 -153.4 175.4 7.369 -10.975 -2.078
C5 56.0 -110.7 75.2 3.411 -2.683 -3.829
C6 55.5 22.4 32.3 15.908 -14.898 -12.592
C7 158.8 61.8 -94.7 -4.944 -3.847 3.217
C8 97.5 -3.1 -227.4 0.562 11.058 -0.874
C9 -59.0 53.8 -257.3 5.205 -2.034 2.784
Cl10 -51.5 233.4 -270.8 -0.668 -1.699 0.262
Br11 -107.8 -33.2 -419.6 -0.847 0.156 -0.213
C12 -19.4 101.4 83.5 -12.238 17.498 11.579
C13 -89.2 70.3 201.2 -2.207 -4.040 2.341
H14 -14.1 -254.3 222.2 -0.303 0.481 -2.119
H15 129.2 -184.3 21.0 -2.623 2.136 1.975
H16 256.4 14.5 -73.3 -0.693 0.966 -0.169
H17 152.4 168.2 -79.2 1.109 0.723 -1.751
H18 95.8 -103.4 -222.7 -0.278 -5.595 0.390
H19 171.0 32.9 -311.1 -2.774 -1.261 1.751
H20 -117.8 15.2 -167.3 0.433 1.624 -2.482
H21 -13.7 211.8 64.2 -0.616 -1.713 -0.555
H22 -161.8 135.5 254.0 1.491 -0.172 -0.923

**C=C[C@@H](C#CC)OC/C=C\[Si](C)(C)C**

Energy above the relaxed shape: 104 zJ

atom x y z Fx Fy Fz
C1 43.9 -415.0 -227.8 0.389 0.555 0.510
C2 116.6 -336.6 -148.2 -3.303 0.754 -0.754
C3 67.9 -211.2 -77.9 -1.503 -0.941 -1.202
C4 -78.5 -185.5 -97.4 7.005 -1.294 0.721
C5 -193.6 -165.2 -107.6 -5.472 0.665 -0.036
C6 -335.2 -137.0 -117.1 -1.819 2.964 -0.775
O7 99.4 -228.3 57.9 0.412 0.708 0.712
C8 92.7 -106.6 132.3 1.089 -1.166 0.472
C9 200.5 -11.0 102.8 5.177 -3.423 -1.079
C10 195.7 117.1 78.2 -2.007 4.105 -0.632
Si11 40.4 227.2 75.3 1.594 -0.456 2.192
C12 102.2 403.1 75.1 3.005 -0.307 -1.962
C13 -55.6 204.8 235.6 -1.419 -2.988 -2.033
C14 -63.3 193.1 -71.2 -1.173 -1.027 -0.193
H15 84.1 -502.1 -277.2 0.173 0.049 0.092
H16 -58.7 -390.4 -243.7 -0.918 -0.048 -0.279
H17 216.0 -356.7 -132.1 3.511 -0.693 0.717
H18 122.2 -126.8 -120.2 0.255 0.396 0.066
H19 -375.3 -168.6 -215.3 0.362 0.297 0.758
H20 -351.6 -22.5 -109.5 0.335 -2.860 -0.254
H21 -398.7 -182.7 -40.1 0.811 -0.008 -0.166
H22 -0.6 -60.2 119.6 -2.474 0.846 -0.364
H23 102.3 -135.4 235.8 -0.146 -0.476 0.587
H24 305.1 -57.1 94.6 -2.394 0.425 0.568
H25 287.2 173.2 58.4 0.120 -0.611 0.104
H26 19.4 470.0 72.1 -0.932 1.175 0.121
H27 165.5 422.4 -18.5 -1.416 -0.346 1.747
H28 169.3 427.6 159.5 -0.835 -0.301 -0.387
H29 -137.1 273.8 237.4 -0.916 1.098 0.229
H30 2.8 215.3 323.2 1.072 0.284 1.347
H31 -104.9 102.9 238.7 0.967 1.547 0.017
H32 -6.0 214.6 -160.2 0.087 0.006 -0.637
H33 -99.6 88.1 -75.6 0.490 0.994 0.018
H34 -150.5 258.5 -68.8 -0.130 0.077 -0.220

**O=[N+]([O-])/C=C\O[N+](=O)[O-]**

Energy above the relaxed shape: 31 zJ

atom x y z Fx Fy Fz
O1 -100.8 -160.2 263.4 -1.107 -0.589 0.380
N2 -32.9 -106.0 178.6 1.916 0.603 0.631
O3 89.0 -90.6 188.0 -0.668 -0.011 -0.610
C4 -101.6 -52.9 63.8 -2.887 -2.936 4.368
C5 -44.7 11.3 -30.9 1.509 3.545 -6.962
O6 87.4 37.2 -42.4 1.267 -0.199 1.083
N7 126.3 113.0 -162.8 2.449 -0.165 0.610
O8 245.3 134.3 -164.6 -2.541 -0.546 0.357
O9 39.7 139.5 -238.6 -0.841 0.628 -1.216
H10 -208.4 -71.7 68.1 0.549 0.167 -0.269
H11 -101.6 46.8 -119.9 0.353 -0.500 1.630

**CC(=O)NC=C=CC[S@@](C)=O**

Energy above the relaxed shape: 43 zJ

atom x y z Fx Fy Fz
C1 -246.7 251.1 130.6 0.001 0.021 -0.002
C2 -147.6 263.8 17.7 0.005 -0.046 0.027
O3 -138.7 363.1 -51.9 0.006 0.014 -0.012
N4 -65.6 155.5 1.8 -0.020 0.078 -0.012
C5 24.6 146.9 -104.3 0.000 -0.032 0.041
C6 112.9 49.9 -109.7 0.013 -0.014 -0.016
C7 179.8 -62.8 -112.9 -0.049 0.022 -0.006
C8 110.7 -189.5 -151.8 -0.332 0.000 -0.419
S9 5.8 -251.8 -14.5 0.202 0.365 -0.831
C10 141.3 -272.5 96.8 -4.093 -2.256 5.613
O11 -74.6 -137.1 35.6 0.136 -0.153 0.093
H12 -275.2 147.7 148.7 -0.001 -0.009 0.008
H13 -334.3 310.6 107.0 0.002 -0.008 -0.010
H14 -201.6 290.9 221.5 0.005 0.002 -0.009
H15 -82.2 69.6 52.3 -0.006 -0.025 0.012
H16 15.7 224.4 -179.0 -0.001 0.026 -0.025
H17 281.4 -68.5 -75.7 -0.001 0.002 -0.002
H18 40.1 -173.9 -233.0 0.060 0.061 -0.122
H19 178.5 -270.9 -178.0 -0.046 0.024 0.027
H20 206.8 -350.4 68.7 1.345 -0.962 -0.988
H21 185.2 -180.7 124.9 1.044 1.594 -0.141
H22 88.4 -312.2 196.4 1.728 1.296 -3.225